A distorted molecule, calculated positions (Å) and forces (eV/Å, ±0.009). Atoms in the order of the SMILES, hydrogens last

## O=COCc1ccc(F)cc1

Energy above the relaxed shape: 0.247 eV

atom x y z Fx Fy Fz
O1 -0.847 1.709 -2.426 1.104 1.648 1.244
C2 -0.327 2.498 -1.637 -1.586 -2.250 -0.286
O3 -0.432 2.404 -0.293 -0.063 0.105 -0.679
C4 -1.213 1.283 0.203 -1.563 0.609 -0.773
C5 -0.396 0.074 0.336 1.048 -1.336 -0.394
C6 0.417 -0.095 1.479 -0.968 -1.146 -1.370
C7 1.158 -1.252 1.623 0.993 -0.124 0.237
C8 1.192 -2.150 0.559 0.806 -1.261 1.449
F9 1.948 -3.284 0.684 -0.241 0.734 0.117
C10 0.439 -2.045 -0.556 -0.798 0.824 -1.518
C11 -0.356 -0.896 -0.698 0.202 0.384 0.815
H12 0.258 3.363 -1.888 0.317 0.393 -0.279
H13 -2.110 1.102 -0.453 1.063 0.283 0.426
H14 -1.597 1.633 1.154 0.160 0.023 0.172
H15 0.334 0.602 2.256 0.120 0.883 0.974
H16 1.779 -1.444 2.511 -0.414 0.089 -0.539
H17 0.519 -2.787 -1.350 -0.089 0.201 0.324
H18 -0.910 -0.719 -1.609 -0.090 -0.057 0.080